Relaxed molecules: calculated positions (Å); atoms in no particular order

atom,x (Å),y (Å),z (Å)
H1,1.643,-1.954,0.701
H2,-2.367,-0.407,-1.225
H3,1.762,1.697,0.062
C4,-2.056,2.951,-3.304
H5,0.050,1.534,0.438
H6,-1.377,-3.808,0.794
C7,1.327,-0.997,0.287
H8,2.948,-0.945,2.461
H9,-1.052,3.119,-3.689
C10,0.020,-1.123,-0.442
H11,2.068,-0.701,-0.455
O12,-1.753,0.666,-2.875
H13,0.512,-1.211,2.985
H14,-1.648,-1.316,-2.580
O15,-2.166,1.990,-1.102
H16,-0.206,-2.860,1.723
H17,-0.718,-0.337,2.050
C18,0.283,-0.270,2.481
H19,1.160,2.193,1.649
C20,2.716,0.040,2.050
C21,1.327,0.060,1.416
O22,-0.894,-2.071,-0.081
C23,1.053,1.453,0.854
C24,-1.570,-0.421,-1.966
H25,3.482,0.290,1.316
H26,-2.687,2.661,-4.141
H27,2.776,0.766,2.861
H28,0.264,0.514,3.239
H29,-2.428,3.856,-2.840
C30,-0.500,-3.174,0.725
C31,-2.006,1.851,-2.287
H32,0.311,-3.732,0.258
N33,-0.272,-0.307,-1.365

Bonds of each atom but hydrogen, with their lengths:
C4: H9 1.088, H26 1.088, H29 1.083, C31 1.499
C7: H1 1.090, C10 1.502, H11 1.090, C21 1.547
C10: C7 1.502, O22 1.365, N33 1.266
O12: C24 1.429, C31 1.347
O15: C31 1.204
C18: H13 1.092, H17 1.092, C21 1.527, H28 1.091
C20: H8 1.092, C21 1.527, H25 1.090, H27 1.090
C21: C7 1.547, C18 1.527, C20 1.527, C23 1.527
O22: C10 1.365, C30 1.422
C23: H3 1.091, H5 1.089, H19 1.091, C21 1.527
C24: H2 1.088, O12 1.429, H14 1.088, N33 1.435
C30: H6 1.084, H16 1.087, O22 1.422, H32 1.090
C31: C4 1.499, O12 1.347, O15 1.204
N33: C10 1.266, C24 1.435

Double bonds: C10=N33, O15=C31

SMILES: CO/C(CC(C)(C)C)=N\COC(C)=O

Atoms in the order of the SMILES: C30, O22, C10, C7, C21, C18, C23, C20, N33, C24, O12, C31, C4, O15


atom,x (Å),y (Å),z (Å)
C1,-0.205,2.147,0.234
C2,0.966,2.948,-0.279
H3,-1.194,-3.530,0.657
H4,0.813,3.992,-0.507
C5,-0.404,0.750,-0.255
C6,-0.005,-0.312,0.458
H7,0.445,-0.151,1.437
H8,-0.469,-1.805,-0.986
C9,-0.116,-1.750,0.048
H10,1.972,-1.927,-0.526
C11,1.252,-2.426,0.120
Si12,-1.227,0.576,-1.926
H13,-0.815,-2.427,1.982
H14,-1.117,2.720,0.352
C15,0.915,2.512,1.161
H16,1.636,-2.395,1.141
H17,-2.324,-0.414,-1.895
H18,1.596,1.732,1.464
H19,1.184,-3.472,-0.180
C20,-1.124,-2.478,0.937
H21,1.665,2.432,-0.923
H22,-2.113,-2.031,0.853
H23,0.726,3.266,1.910
H24,-1.789,1.888,-2.305
H25,-0.269,0.156,-2.972

Bonds of each atom but hydrogen, with their lengths:
C1: C2 1.509, C5 1.493, H14 1.084, C15 1.499
C2: C1 1.509, H4 1.080, C15 1.505, H21 1.081
C5: C1 1.493, C6 1.340, Si12 1.871
C6: C5 1.340, H7 1.089, C9 1.499
C9: C6 1.499, H8 1.094, C11 1.528, C20 1.529
C11: C9 1.528, H10 1.088, H16 1.091, H19 1.090
Si12: C5 1.871, H17 1.478, H24 1.477, H25 1.479
C15: C1 1.499, C2 1.505, H18 1.079, H23 1.079
C20: H3 1.091, C9 1.529, H13 1.091, H22 1.089

Double bond: C5=C6

SMILES: CC(C)/C=C(\[SiH3])C1CC1

Atoms in the order of the SMILES: C11, C9, C20, C6, C5, Si12, C1, C2, C15


atom,x (Å),y (Å),z (Å)
O1,1.281,-1.339,1.585
C2,3.115,-0.625,0.186
H3,-0.655,1.637,-1.166
N4,-0.418,0.193,0.336
H5,3.504,0.376,0.381
C6,-3.128,0.057,1.227
C7,-1.067,1.018,-0.374
H8,-2.546,0.329,2.102
H9,3.401,-1.427,-3.440
C10,3.230,-0.930,-1.236
C11,1.687,-0.677,0.684
H12,-2.890,-0.946,0.890
C13,3.321,-1.195,-2.407
H14,3.683,-1.334,0.782
H15,-4.194,0.162,1.420
O16,-2.984,2.533,0.416
O17,-3.466,0.769,-1.260
O18,0.930,0.198,-0.058
S19,-2.803,1.199,-0.068

Bonds of each atom but hydrogen, with their lengths:
O1: C11 1.189
C2: H5 1.091, C10 1.459, C11 1.513, H14 1.087
N4: C7 1.267, O18 1.404
C6: H8 1.086, H12 1.085, H15 1.088, S19 1.757
C7: H3 1.086, N4 1.267, S19 1.772
C10: C2 1.459, C13 1.204
C11: O1 1.189, C2 1.513, O18 1.374
C13: H9 1.062, C10 1.204
O16: S19 1.431
O17: S19 1.430
O18: N4 1.404, C11 1.374
S19: C6 1.757, C7 1.772, O16 1.431, O17 1.430

Double bonds: O1=C11, N4=C7, O16=S19, O17=S19
Triple bond: C10#C13

SMILES: C#CCC(=O)O/N=C/S(C)(=O)=O

Atoms in the order of the SMILES: C13, C10, C2, C11, O1, O18, N4, C7, S19, C6, O16, O17